## Computed dissociation curves (gas phase, molecules kept rigid in the shapes that they have in contact, zero with the same shapes far apart, machine-learned potential, ±0.004 eV)

### C and c1ccoc1, C···C

distance (Å): interaction energy (eV)
- 3.31: -0.019
- 3.51: -0.049
- 3.71: -0.056
- 3.91: -0.052
- 4.11: -0.045
- 4.41: -0.033
- 4.71: -0.023
- 5.21: -0.013
- 5.71: -0.007
- 6.71: -0.003
- 7.71: -0.001
- 9.71: 0.000

### C#CC[N+](=O)[O-] and Clc1ccccc1, N···C

- 2.77: -0.110
- 2.97: -0.223
- 3.17: -0.249
- 3.37: -0.234
- 3.57: -0.205
- 3.87: -0.158
- 4.17: -0.119
- 4.67: -0.073
- 5.17: -0.046
- 6.17: -0.021
- 7.17: -0.011
- 9.17: -0.004

### OC1=NNCC1 and C#N, N···H

- 1.67: -0.147
- 1.87: -0.278
- 2.07: -0.308
- 2.27: -0.292
- 2.47: -0.258
- 2.77: -0.203
- 3.07: -0.155
- 3.57: -0.100
- 4.07: -0.067
- 5.07: -0.033
- 6.07: -0.019
- 8.07: -0.008

### C[NH3+] and C=C, H···C

- 1.85: -0.291
- 2.05: -0.428
- 2.25: -0.461
- 2.45: -0.442
- 2.65: -0.400
- 2.95: -0.327
- 3.25: -0.260
- 3.75: -0.176
- 4.25: -0.123
- 5.25: -0.065
- 6.25: -0.037
- 8.25: -0.017

### CBr and Oc1ccccc1, Br···H

- 2.20: -0.112
- 2.40: -0.204
- 2.60: -0.225
- 2.80: -0.212
- 3.00: -0.187
- 3.30: -0.146
- 3.60: -0.110
- 4.10: -0.068
- 4.60: -0.043
- 5.60: -0.019
- 6.60: -0.009
- 8.60: -0.003

### O and [SiH4], O···Si

- 2.75: -0.027
- 2.95: -0.064
- 3.15: -0.073
- 3.35: -0.068
- 3.55: -0.059
- 3.85: -0.043
- 4.15: -0.031
- 4.65: -0.017
- 5.15: -0.010
- 6.15: -0.004
- 7.15: -0.002
- 9.15: -0.001